## Calculated geometry (isolated molecules, Å, at the energy minimum)

### c1cncc(OC[C@H]2CCO[C@H]3CC[C@@H]23)c1, C13H17NO2

Rotational constants (GHz): 1.449, 0.235, 0.220

33
c1cncc(OC[C@H]2CCO[C@H]3CC[C@@H]23)c1 C13H17NO2
H 1.835 0.818 -0.631
C 1.610 -2.349 -4.394
H 1.349 0.494 -2.849
H -2.435 -0.249 -0.142
H 0.044 2.709 0.684
C 1.390 -3.268 -3.370
C 1.119 -1.425 -1.881
C 0.524 0.631 1.071
H -0.796 -1.009 1.522
C -0.844 0.076 1.432
H 1.656 2.452 1.351
H -1.369 0.151 3.643
H 1.806 -2.683 -5.403
H 1.272 0.105 1.674
C -1.542 0.652 2.686
H 0.966 -3.469 -1.262
H 0.116 3.431 3.050
C 0.051 2.377 2.786
H -3.313 -0.516 2.190
H -3.620 1.239 2.136
C -2.883 0.459 1.969
N 1.594 -1.033 -4.201
C 1.353 -0.580 -2.965
C 0.617 2.118 1.403
O -1.324 2.045 2.826
H 1.416 -4.328 -3.577
H 0.103 0.868 -1.023
H -2.051 1.451 0.203
H 0.603 1.799 3.539
C 1.142 -2.802 -2.094
O 0.868 -1.009 -0.614
C -2.113 0.450 0.626
C 0.856 0.395 -0.385

### ONc1ncns1, C2H3N3OS

Rotational constants (GHz): 5.183, 1.981, 1.448

10
ONc1ncns1 C2H3N3OS
S 0.924 0.649 1.113
H -0.021 -1.440 -1.567
N -1.292 0.126 0.007
H -2.466 1.090 1.483
N -0.437 1.207 1.877
C -0.008 -0.043 -0.152
C -1.468 0.836 1.160
O 1.850 -1.106 -0.992
H 2.379 -0.666 -1.663
N 0.538 -0.652 -1.266

### O=CCc1cccc([C@H]2CO2)c1, C10H10O2

Rotational constants (GHz): 1.812, 0.523, 0.433

22
O=CCc1cccc([C@H]2CO2)c1 C10H10O2
H -2.268 0.385 2.007
C 2.494 -2.216 -0.599
C -2.129 2.208 -1.467
O 3.377 -2.882 -0.118
C 2.387 -0.717 -0.454
C -1.327 0.181 1.513
H 3.252 -0.365 0.106
H -1.134 2.629 -1.548
H 0.112 0.348 -1.543
H -0.372 -0.550 3.289
H 2.406 -0.276 -1.453
H -2.956 2.882 -1.648
C -1.188 0.444 0.154
C 0.022 0.163 -0.480
H 1.770 -1.038 2.157
C 1.093 -0.364 0.234
O -2.276 0.904 -2.027
H -3.301 0.882 -0.176
C -2.318 1.036 -0.606
H 1.676 -2.690 -1.171
C 0.943 -0.619 1.599
C -0.261 -0.346 2.234

### CC(C)(C)c1ccnc([N+](=O)[O-])c1, C9H12N2O2

Rotational constants (GHz): 1.551, 0.507, 0.417

25
CC(C)(C)c1ccnc([N+](=O)[O-])c1 C9H12N2O2
C 1.686 -0.294 0.430
C 2.044 -1.034 1.554
C 1.020 1.237 -1.906
C 0.342 -0.089 0.133
C -0.982 1.889 -0.586
H 1.653 1.911 -1.329
C -0.586 -0.657 1.011
H 2.467 0.110 -0.196
H 3.087 -1.197 1.792
H -0.428 -1.064 -2.305
H -1.650 -0.562 0.874
H -1.344 2.459 -1.442
O -0.664 -2.588 3.987
C -1.003 -0.207 -1.954
H 0.625 1.795 -2.754
H -1.847 1.559 -0.011
C -0.101 -1.368 2.091
N -1.088 -1.975 3.030
N 1.163 -1.576 2.392
H 1.638 0.429 -2.299
H -1.354 0.350 -2.824
H -1.875 -0.579 -1.418
O -2.271 -1.805 2.759
C -0.141 0.703 -1.072
H -0.389 2.553 0.043